**Reaction enthalpies from bond strengths, computed (isolated molecules, 298.15 K, bond dissociation enthalpies in kJ/mol, from a machine-learned potential, ±2 kJ/mol)**

CC[SiH2]OCC=O + hydrogen peroxide, OO -> O=CCO[SiH2]CO + methanol, CO: ΔH -182.1 kJ/mol
  broken: C-C in CC[SiH2]OCC=O 360.7, O-O in hydrogen peroxide, OO 209.5
  formed: C-O in O=CCO[SiH2]CO 368.2, C-O in methanol, CO 384.1